# Electron affinities of radicals (calculated, isolated molecules, 298.15 K, ±2 kJ/mol)

| radical | anion | electron affinity (kJ/mol) |
| --- | --- | --- |
| CC(=O)NCC(=O)OCC[NH] | CC(=O)NCC(=O)OCC[NH-] | 122.5 |
| CC(=O)N[CH]C(=O)OCCN | CC(=O)N[CH-]C(=O)OCCN | 169.7 |
| [CH2]C(=O)NCC(=O)OCCN | [CH2-]C(=O)NCC(=O)OCCN | 189.4 |
| CC(=O)[N]CC(=O)OCCN | CC(=O)[N-]CC(=O)OCCN | 304.8 |